Bond dissociation enthalpies, calculated (gas phase, 298.15 K, ±2 kJ/mol)

C#CCC(C=C)SC=COC(C)=O

bond: radicals formed | bond dissociation enthalpy (kJ/mol)
C-C: [C]#C + [CH2]C(C=C)SC=COC(C)=O | 519
C-C: C#C[CH2] + C=C[CH]SC=COC(C)=O | 256
C-C: C#CC[CH]SC=COC(C)=O + vinyl radical, [CH]=C | 400
C-S: C#CC[CH]C=C + CC(=O)OC=C[S] | 214
C-S: C#CCC([S])C=C + [CH]=COC(C)=O | 372
C-O: [CH]=CSC(C=C)CC#C + CC([O])=O | 419
C-O: C#CCC(C=C)SC=C[O] + acetyl radical, C[C]=O | 279
C-C: C#CCC(C=C)SC=CO[C]=O + methyl radical, [CH3] | 402
C-H: [C]#CCC(C=C)SC=COC(C)=O + hydrogen atom, [H] | 557
C-H: C#C[CH]C(C=C)SC=COC(C)=O + hydrogen atom, [H] | 372
C-H: C#CC[C](C=C)SC=COC(C)=O + hydrogen atom, [H] | 347
C-H: C#CCC([C]=C)SC=COC(C)=O + hydrogen atom, [H] | 457
C-H: [CH]=CC(CC#C)SC=COC(C)=O + hydrogen atom, [H] | 466
C-H: C#CCC(C=C)S[C]=COC(C)=O + hydrogen atom, [H] | 439
C-H: C#CCC(C=C)SC=[C]OC(C)=O + hydrogen atom, [H] | 467
C-H: C#CCC(C=C)SC=COC([CH2])=O + hydrogen atom, [H] | 411

CC(C)CN(C)C(=O)CC=O

C-C: methyl radical, [CH3] + C[CH]CN(C)C(=O)CC=O | 372
C-C: isopropyl radical, C[CH]C + [CH2]N(C)C(=O)CC=O | 340
C-N: [CH2]C(C)C + C[N]C(=O)CC=O | 384
C-N: CC(C)C[N]C(=O)CC=O + methyl radical, [CH3] | 376
C-N: C[N]CC(C)C + O=[C]CC=O | 386
C-C: CC(C)CN(C)[C]=O + [CH2]C=O | 325
C-C: [CH2]C(=O)N(C)CC(C)C + formyl radical, [CH]=O | 334
C-H: [CH2]C(C)CN(C)C(=O)CC=O + hydrogen atom, [H] | 426
C-H: C[C](C)CN(C)C(=O)CC=O + hydrogen atom, [H] | 406
C-H: CC(C)[CH]N(C)C(=O)CC=O + hydrogen atom, [H] | 395
C-H: [CH2]N(CC(C)C)C(=O)CC=O + hydrogen atom, [H] | 387
C-H: CC(C)CN(C)C(=O)[CH]C=O + hydrogen atom, [H] | 383
C-H: CC(C)CN(C)C(=O)C[C]=O + hydrogen atom, [H] | 380

[SiH3]c1ccncn1

C-Si: [SiH3] + [c]1ccncn1 | 378
Si-H: [SiH2]c1ccncn1 + hydrogen atom, [H] | 379
C-H: [SiH3]c1[c]cncn1 + hydrogen atom, [H] | 474
C-H: [SiH3]c1c[c]ncn1 + hydrogen atom, [H] | 443
C-H: [SiH3]c1ccn[c]n1 + hydrogen atom, [H] | 454

C=CCC(Br)CC

C-C: vinyl radical, [CH]=C + [CH2]C(Br)CC | 411
C-C: allyl radical, [CH2]C=C + CC[CH]Br | 312
C-Br: C=CC[CH]CC + bromine atom, [Br] | 301
C-C: C=CC[CH]Br + ethyl radical, [CH2]C | 373
C-C: [CH2]C(Br)CC=C + methyl radical, [CH3] | 368
C-H: [CH]=CCC(Br)CC + hydrogen atom, [H] | 465
C-H: C=[C]CC(Br)CC + hydrogen atom, [H] | 452
C-H: C=C[CH]C(Br)CC + hydrogen atom, [H] | 356
C-H: C=CC[C](Br)CC + hydrogen atom, [H] | 408
C-H: C=CCC(Br)[CH]C + hydrogen atom, [H] | 401
C-H: [CH2]CC(Br)CC=C + hydrogen atom, [H] | 426

CC1CCCc2nc(CN)c(CN)nc21

C-C: methyl radical, [CH3] + NCc1nc2c(nc1CN)CCC[CH]2 | 318
C-C: CC1CCCc2n[c]c(CN)nc21 + [CH2]N | 385
C-N: [CH2]c1nc2c(nc1CN)C(C)CCC2 + amino radical, [NH2] | 312
C-C: CC1CCCc2nc(CN)[c]nc21 + [CH2]N | 384
C-N: [CH2]c1nc2c(nc1CN)CCCC2C + amino radical, [NH2] | 313
C-H: [CH2]C1CCCc2nc(CN)c(CN)nc21 + hydrogen atom, [H] | 426
C-H: C[C]1CCCc2nc(CN)c(CN)nc21 + hydrogen atom, [H] | 349
C-H: CC1[CH]CCc2nc(CN)c(CN)nc21 + hydrogen atom, [H] | 414
C-H: CC1C[CH]Cc2nc(CN)c(CN)nc21 + hydrogen atom, [H] | 413
C-H: CC1CC[CH]c2nc(CN)c(CN)nc21 + hydrogen atom, [H] | 361
C-H: CC1CCCc2nc([CH]N)c(CN)nc21 + hydrogen atom, [H] | 317
N-H: CC1CCCc2nc(C[NH])c(CN)nc21 + hydrogen atom, [H] | 423
C-H: CC1CCCc2nc(CN)c([CH]N)nc21 + hydrogen atom, [H] | 319
N-H: CC1CCCc2nc(CN)c(C[NH])nc21 + hydrogen atom, [H] | 420